Computed positions (Å), relaxed molecules. Atoms in the order of the SMILES, hydrogens last

# FCC#CCC(F)F

13
FCC#CCC(F)F
F -2.285 2.483 0.594
C -1.843 1.952 -0.606
C -1.038 0.759 -0.379
C -0.365 -0.228 -0.221
C 0.473 -1.399 0.006
C 1.759 -1.039 0.714
F 2.530 -0.263 -0.085
F 2.457 -2.177 0.963
H -2.720 1.713 -1.206
H -1.259 2.718 -1.113
H 0.736 -1.874 -0.939
H -0.056 -2.132 0.616
H 1.610 -0.514 1.656

Triple bond: C3#C4

# C(=C/[C@H]1C[C@H]1[C@H]1CO1)/C1CC1

25
C(=C/[C@H]1C[C@H]1[C@H]1CO1)/C1CC1
C 0.155 1.349 1.001
C -1.142 1.203 0.708
C -1.810 -0.113 0.506
C -2.862 -0.270 -0.554
C -1.532 -0.950 -0.725
C -0.593 -0.452 -1.757
C 0.649 -1.157 -2.062
O -0.478 -1.255 -2.939
C 1.123 0.250 1.141
C 2.535 0.464 0.648
C 2.263 0.403 2.119
H 0.548 2.350 1.147
H -1.760 2.090 0.633
H -1.971 -0.689 1.409
H -3.048 0.590 -1.183
H -3.727 -0.879 -0.342
H -1.506 -2.023 -0.588
H -0.626 0.614 -1.952
H 0.880 -2.066 -1.518
H 1.496 -0.613 -2.459
H 0.724 -0.747 1.024
H 3.035 -0.375 0.187
H 2.763 1.427 0.216
H 2.307 1.326 2.678
H 2.577 -0.476 2.661

Double bond: C1=C2

# O=C(O)[C@H]1O[C@H]1F

10
O=C(O)[C@H]1O[C@H]1F
O -1.643 1.668 -0.144
C -0.991 0.781 0.324
O -1.450 -0.055 1.258
C 0.427 0.547 -0.117
O 1.152 -0.491 0.597
C 0.801 -0.725 -0.724
F -0.146 -1.664 -0.902
H -0.743 -0.673 1.489
H 0.987 1.443 -0.343
H 1.605 -0.832 -1.438

Double bond: O1=C2

# C[Si](C)(C)C(=O)CC(=O)C=O

23
C[Si](C)(C)C(=O)CC(=O)C=O
C 0.811 2.346 -0.383
Si 0.980 0.652 0.384
C 1.624 0.727 2.123
C 2.006 -0.464 -0.700
C -0.770 -0.138 0.465
O -1.173 -0.678 1.483
C -1.674 -0.125 -0.769
C -2.719 -1.197 -0.649
O -3.910 -1.007 -0.575
C -2.204 -2.631 -0.631
O -1.057 -2.902 -0.889
H 0.170 2.993 0.218
H 0.390 2.290 -1.387
H 1.787 2.828 -0.463
H 0.986 1.351 2.750
H 1.647 -0.269 2.563
H 2.633 1.139 2.148
H 2.050 -1.472 -0.291
H 1.595 -0.532 -1.708
H 3.026 -0.085 -0.782
H -1.070 -0.288 -1.664
H -2.160 0.848 -0.847
H -2.968 -3.388 -0.398

Double bonds: C5=O6, C8=O9, C10=O11

# O=C(C[SiH3])SCc1ccccc1

24
O=C(C[SiH3])SCc1ccccc1
O -0.669 -2.053 -1.061
C 0.443 -2.120 -0.595
C 0.880 -3.181 0.369
Si 0.214 -2.819 2.098
S 1.720 -0.936 -0.946
C 0.761 0.270 -1.906
C 0.063 1.277 -1.041
C 0.754 2.391 -0.563
C 0.119 3.320 0.252
C -1.218 3.143 0.598
C -1.912 2.036 0.125
C -1.275 1.105 -0.691
H 1.968 -3.247 0.411
H 0.474 -4.136 0.036
H 0.686 -1.494 2.537
H 0.721 -3.857 3.015
H -1.257 -2.847 2.077
H 0.055 -0.305 -2.501
H 1.483 0.746 -2.567
H 1.794 2.530 -0.829
H 0.664 4.179 0.615
H -1.713 3.865 1.231
H -2.950 1.894 0.388
H -1.809 0.238 -1.053

Double bond: O1=C2
Aromatic bonds: C7:C8, C7:C12, C8:C9, C9:C10, C10:C11, C11:C12

# CS/C=C\CO

14
CS/C=C\CO
C 2.282 0.305 -1.505
S 0.869 -0.710 -1.033
C 0.559 -0.036 0.553
C -0.621 -0.078 1.180
C -1.885 -0.625 0.604
O -2.976 0.269 0.795
H 2.631 -0.069 -2.464
H 1.994 1.347 -1.610
H 3.081 0.206 -0.774
H 1.427 0.385 1.048
H -0.685 0.316 2.188
H -1.750 -0.859 -0.455
H -2.174 -1.543 1.114
H -2.751 1.094 0.361

Double bond: C3=C4